Isomers (computed, isolated molecules, 298.15 K, ±0.2 kcal/mol)

C4H9O2PS

{"isomer": "CSC[P@H]OC(C)=O", "delta_h_relative_to_the_lowest_isomer_listed_kcal_per_mol": 0.0}
{"isomer": "COC(=O)C[P@H]SC", "delta_h_relative_to_the_lowest_isomer_listed_kcal_per_mol": 5.6}
{"isomer": "CS[P@H]COC(C)=O", "delta_h_relative_to_the_lowest_isomer_listed_kcal_per_mol": 5.9}
{"isomer": "C[S@](=O)[P@@H]C[C@@H]1CO1", "delta_h_relative_to_the_lowest_isomer_listed_kcal_per_mol": 59.6}

C9H14N2O2

{"isomer": "C#CN[C@H]1CCN[C@@H](C(=O)OC)C1", "delta_h_relative_to_the_lowest_isomer_listed_kcal_per_mol": 0.0}
{"isomer": "C#CN[C@H]1CCN[C@H](C(=O)OC)C1", "delta_h_relative_to_the_lowest_isomer_listed_kcal_per_mol": 0.1}

C7H12O2

{"isomer": "C=CC/C=C/[C@H](O)OC", "delta_h_relative_to_the_lowest_isomer_listed_kcal_per_mol": 0.0}
{"isomer": "C=CC/C=C\\[C@H](O)OC", "delta_h_relative_to_the_lowest_isomer_listed_kcal_per_mol": 1.4}